Effects of one substituent, computed (isolated molecules, 298.15 K, ±0.5 kcal/mol):

Bond dissociation enthalpy

| substituent | molecule | product | bond dissociation enthalpy (kcal/mol) |
| --- | --- | --- | --- |
| tert-butyl | CC(CBr)C(C)(C)C | CC([CH]Br)C(C)(C)C + [H] | 98.1 |
| formyl | CC(C=O)CBr | CC([CH]Br)C=O + [H] | 99.3 |
| amino | CC(N)CBr | CC(N)[CH]Br + [H] | 99.6 |
| hydroxy | CC(O)CBr | CC(O)[CH]Br + [H] | 100.5 |
| acetamido | CC(=O)NC(C)CBr | CC(=O)NC(C)[CH]Br + [H] | 100.6 |

Oxime formation with NO

| substituent | molecule | product | reaction enthalpy (kcal/mol) |
| --- | --- | --- | --- |
| methylsulfonyl | CS(=O)(=O)CC(=O)CC#N | CS(=O)(=O)CC(CC#N)=NO + O | -13.2 |
| 4-(trifluoromethyl)phenyl | N#CCC(=O)Cc1ccc(C(F)(F)F)cc1 | N#CCC(Cc1ccc(C(F)(F)F)cc1)=NO + O | -12.2 |
| H | CC(=O)CC#N | CC(CC#N)=NO + O | -11.8 |
| amino | N#CCC(=O)CN | N#CCC(CN)=NO + O | -11.1 |
| hydroxymethyl | N#CCC(=O)CCO | N#CCC(CCO)=NO + O | -10.6 |

Proton affinity

| substituent | molecule | product | proton affinity (kcal/mol) |
| --- | --- | --- | --- |
| fluoro | N#Cc1cnc(F)nc1 | N#Cc1cnc(F)[nH+]c1 | 189.9 |
| methyl | Cc1ncc(C#N)cn1 | Cc1ncc(C#N)c[nH+]1 | 204.6 |
| ethyl | CCc1ncc(C#N)cn1 | CCc1ncc(C#N)c[nH+]1 | 206.1 |
| methoxy | COc1ncc(C#N)cn1 | COc1ncc(C#N)c[nH+]1 | 206.8 |
| phenyl | N#Cc1cnc(-c2ccccc2)nc1 | N#Cc1cnc(-c2ccccc2)[nH+]c1 | 208.4 |